**Dissociation curves, computed (isolated molecules, molecules kept rigid in the shapes that they have in contact, zero with the same shapes far apart, from a machine-learned potential, ±0.004 eV)**

CC#CCC and acetylene (C#C), C···C

distance (Å)	interaction energy (eV)
3.06	-0.053
3.26	-0.114
3.46	-0.128
3.66	-0.121
3.86	-0.105
4.16	-0.080
4.46	-0.059
4.96	-0.034
5.46	-0.021
6.46	-0.008
7.46	-0.004
9.46	-0.001

CC(C)C#[N+][O-] and trimethylamine (CN(C)C), C···N

distance (Å)	interaction energy (eV)
2.78	-0.137
2.98	-0.230
3.18	-0.251
3.38	-0.238
3.58	-0.212
3.88	-0.168
4.18	-0.129
4.68	-0.082
5.18	-0.053
6.18	-0.024
7.18	-0.013
9.18	-0.005

benzene (c1ccccc1) and c1cnc[nH]1, C···N

distance (Å)	interaction energy (eV)
3.15	-0.146
3.35	-0.215
3.55	-0.231
3.75	-0.222
3.95	-0.200
4.25	-0.163
4.55	-0.129
5.05	-0.086
5.55	-0.057
6.55	-0.027
7.55	-0.014
9.55	-0.005

formate (O=C[O-]) and pyridine (c1ccncc1), O···H

distance (Å)	interaction energy (eV)
1.71	-0.427
1.91	-0.631
2.11	-0.676
2.31	-0.651
2.51	-0.598
2.81	-0.507
3.11	-0.426
3.61	-0.320
4.11	-0.247
5.11	-0.157
6.11	-0.107
8.11	-0.063

C/N=C/CCCl and methylamine (CN), N···H

distance (Å)	interaction energy (eV)
1.91	-0.140
2.11	-0.229
2.31	-0.250
2.51	-0.238
2.71	-0.212
3.01	-0.168
3.31	-0.127
3.81	-0.075
4.31	-0.044
5.31	-0.015
6.31	-0.006
8.31	-0.001

CC(=O)[C@@H]1CS1 and acetonitrile (CC#N), C···C

distance (Å)	interaction energy (eV)
2.80	-0.154
3.00	-0.271
3.20	-0.297
3.40	-0.283
3.60	-0.253
3.90	-0.203
4.20	-0.160
4.70	-0.109
5.20	-0.076
6.20	-0.041
7.20	-0.025
9.20	-0.012